Torsional profiles, calculated (gas phase, the rest relaxed at each angle, atoms numbered as in the SMILES, hydrogens last, ±0.4 kJ/mol):

COc1ccc(CC#CN)cc1

C1-O2-C3-C4 angle (degrees),relative energy (kJ/mol)
0,0
30,4
60,11
90,12
120,11
150,5
180,0
210,5
240,11
270,12
300,11
330,4

N#CC[C@@H]1NC(=O)NC1=O

C2-C3-C4-N5 angle (degrees),relative energy (kJ/mol)
0,18
30,10
60,5
90,18
120,31
150,24
180,13
210,15
240,16
270,5
300,0
330,10

C#CCC(C)=N

C2-C3-C4-C5 angle (degrees),relative energy (kJ/mol)
0,12
30,9
60,7
90,11
120,13
150,5
180,0
210,5
240,13
270,11
300,7
330,9